Vibrations, computed (gas phase, harmonic)

O=C(C[C@@H]1CO1)O/N=C/Br, C5H6BrNO3

Harmonic vibrations (cm^-1): 44, 68, 74, 85, 111, 176, 272, 280, 301, 385, 409, 546, 568, 614, 810, 850, 877, 891, 899, 904, 993, 1011, 1086, 1127, 1153, 1169, 1184, 1236, 1283, 1295, 1368, 1449, 1467, 1540, 1626, 1838, 3073, 3115, 3116, 3158, 3183, 3214
Zero-point energy: 69.8 kcal/mol
Entropy at 298.15 K (vibrations below 60 cm^-1 counted as 60): 440.9 J/(mol K)
Rotational constants (GHz): 2.205, 0.299, 0.268

O=C(C[C@@H]1CO1)O/N=C/Cl, C5H6ClNO3

Harmonic vibrations (cm^-1): 48, 70, 85, 91, 114, 186, 290, 301, 358, 388, 415, 548, 576, 640, 833, 860, 888, 898, 917, 940, 1008, 1012, 1086, 1128, 1154, 1171, 1186, 1238, 1294, 1308, 1369, 1449, 1467, 1539, 1634, 1838, 3072, 3114, 3116, 3159, 3187, 3213
Zero-point energy: 70.3 kcal/mol
Entropy at 298.15 K (vibrations below 60 cm^-1 counted as 60): 429.1 J/(mol K)
Rotational constants (GHz): 2.426, 0.441, 0.383